Relaxed molecules, computed positions (Å). Atoms in the order of the SMILES, hydrogens last

# O=C1[C@@H](F)CC[C@H]1c1ccc(F)cc1

24
O=C1[C@@H](F)CC[C@H]1c1ccc(F)cc1
O -0.741 2.093 1.429
C -1.005 1.566 0.382
C -1.462 2.304 -0.885
F -0.290 2.742 -1.505
C -2.090 1.220 -1.726
C -1.219 -0.009 -1.438
C -0.947 0.066 0.074
C 0.316 -0.594 0.549
C 0.276 -1.710 1.378
C 1.447 -2.330 1.806
C 2.655 -1.808 1.391
F 3.792 -2.397 1.797
C 2.737 -0.696 0.571
C 1.558 -0.093 0.154
H -2.075 3.176 -0.672
H -3.111 1.055 -1.374
H -2.130 1.495 -2.777
H -1.693 -0.945 -1.725
H -0.277 0.069 -1.982
H -1.797 -0.370 0.610
H -0.679 -2.104 1.699
H 1.428 -3.197 2.450
H 3.704 -0.316 0.277
H 1.609 0.783 -0.480

Bonds of each atom but hydrogen, with their lengths:
O1: C2 1.202
C2: O1 1.202, C3 1.536, C7 1.532
C3: C2 1.536, F4 1.396, C5 1.509, H15 1.087
F4: C3 1.396
C5: C3 1.509, C6 1.534, H16 1.093, H17 1.087
C6: C5 1.534, C7 1.538, H18 1.088, H19 1.091
C7: C2 1.532, C6 1.538, C8 1.502, H20 1.095
C8: C7 1.502, C9 1.391, C14 1.396
C9: C8 1.391, C10 1.392, H21 1.082
C10: C9 1.392, C11 1.380, H22 1.080
C11: C10 1.380, F12 1.343, C13 1.384
F12: C11 1.343
C13: C11 1.384, C14 1.388, H23 1.080
C14: C8 1.396, C13 1.388, H24 1.083

# CC(=O)NCS(=O)(=O)O

16
CC(=O)NCS(=O)(=O)O
C 1.555 0.221 -1.941
C 0.923 0.319 -0.584
O 0.834 1.389 0.012
N 0.448 -0.833 -0.054
C -0.285 -0.848 1.181
S -1.828 0.087 1.113
O -2.657 -0.363 2.173
O -2.275 0.045 -0.239
O -1.355 1.525 1.488
H 0.854 0.626 -2.669
H 2.448 0.838 -1.953
H 1.808 -0.800 -2.215
H 0.356 -1.624 -0.665
H 0.304 -0.434 1.997
H -0.574 -1.867 1.421
H -0.556 1.720 0.937

Bonds of each atom but hydrogen, with their lengths:
C1: C2 1.500, H10 1.089, H11 1.085, H12 1.087
C2: C1 1.500, O3 1.228, N4 1.354
O3: C2 1.228
N4: C2 1.354, C5 1.436, H13 1.004
C5: N4 1.436, S6 1.805, H14 1.088, H15 1.086
S6: C5 1.805, O7 1.419, O8 1.425, O9 1.560
O7: S6 1.419
O8: S6 1.425
O9: S6 1.560, H16 0.990

# COC(=N)CC(C)C

21
COC(=N)CC(C)C
C -0.330 -2.436 -1.972
O -0.677 -1.263 -1.238
C -0.363 -1.287 0.071
N 0.193 -2.308 0.586
C -0.741 0.006 0.732
C -0.005 1.214 0.146
C 1.504 1.053 0.280
C -0.478 2.489 0.828
H -0.833 -3.306 -1.560
H 0.744 -2.604 -1.932
H -0.653 -2.248 -2.990
H 0.357 -2.146 1.573
H -1.818 0.149 0.615
H -0.529 -0.072 1.800
H -0.256 1.267 -0.916
H 2.023 1.910 -0.145
H 1.788 0.976 1.332
H 1.859 0.157 -0.229
H -0.244 2.465 1.894
H 0.012 3.364 0.400
H -1.556 2.620 0.723

Bonds of each atom but hydrogen, with their lengths:
C1: O2 1.427, H9 1.086, H10 1.088, H11 1.084
O2: C1 1.427, C3 1.346
C3: O2 1.346, N4 1.272, C5 1.501
N4: C3 1.272, H12 1.014
C5: C3 1.501, C6 1.531, H13 1.093, H14 1.092
C6: C5 1.531, C7 1.523, C8 1.521, H15 1.093
C7: C6 1.523, H16 1.088, H17 1.092, H18 1.090
C8: C6 1.521, H19 1.092, H20 1.090, H21 1.091

# CCCC(=O)NCNC(C)=O

25
CCCC(=O)NCNC(C)=O
C 1.662 -0.173 1.560
C 1.762 -1.659 1.244
C 1.473 -1.958 -0.225
C 0.055 -1.572 -0.573
O -0.909 -2.027 0.024
N -0.094 -0.681 -1.592
C -1.400 -0.109 -1.828
N -1.843 0.757 -0.759
C -1.181 1.929 -0.551
C -1.576 2.709 0.675
O -0.332 2.330 -1.331
H 0.654 0.200 1.367
H 1.893 0.024 2.605
H 2.353 0.409 0.947
H 2.761 -2.023 1.487
H 1.054 -2.218 1.855
H 2.183 -1.436 -0.869
H 1.570 -3.027 -0.417
H 0.699 -0.126 -1.863
H -2.121 -0.913 -1.927
H -1.352 0.469 -2.744
H -2.323 0.327 0.012
H -2.283 2.175 1.308
H -0.680 2.944 1.243
H -2.025 3.647 0.356

Bonds of each atom but hydrogen, with their lengths:
C1: C2 1.523, H12 1.092, H13 1.088, H14 1.092
C2: C1 1.523, C3 1.527, H15 1.091, H16 1.090
C3: C2 1.527, C4 1.510, H17 1.091, H18 1.090
C4: C3 1.510, O5 1.222, N6 1.362
O5: C4 1.222
N6: C4 1.362, C7 1.445, H19 1.005
C7: N6 1.445, N8 1.445, H20 1.084, H21 1.084
N8: C7 1.445, C9 1.362, H22 1.005
C9: N8 1.362, C10 1.506, O11 1.221
C10: C9 1.506, H23 1.089, H24 1.087, H25 1.088
O11: C9 1.221

# C=C(O)CO/C=C/[N+](=O)[O-]

17
C=C(O)CO/C=C/[N+](=O)[O-]
C 1.996 -0.690 0.070
C 1.421 0.146 0.928
O 1.963 1.307 1.395
C 0.072 -0.037 1.558
O -0.687 -1.083 0.970
C -1.316 -0.815 -0.178
C -1.245 0.318 -0.885
N -2.019 0.425 -2.096
O -2.740 -0.507 -2.434
O -1.893 1.471 -2.720
H 2.975 -0.486 -0.340
H 1.485 -1.589 -0.233
H 2.856 1.397 1.052
H 0.190 -0.312 2.603
H -0.482 0.903 1.515
H -1.932 -1.634 -0.517
H -0.644 1.186 -0.687

Bonds of each atom but hydrogen, with their lengths:
C1: C2 1.329, H11 1.081, H12 1.078
C2: C1 1.329, O3 1.364, C4 1.500
O3: C2 1.364, H13 0.961
C4: C2 1.500, O5 1.420, H14 1.087, H15 1.092
O5: C4 1.420, C6 1.336
C6: O5 1.336, C7 1.337, H16 1.079
C7: C6 1.337, N8 1.441, H17 1.074
N8: C7 1.441, O9 1.226, O10 1.224
O9: N8 1.226
O10: N8 1.224

# CCc1ccc(CCl)o1

18
CCc1ccc(CCl)o1
C -1.943 -1.958 1.005
C -1.663 -0.472 0.839
C -0.363 -0.216 0.168
C 0.637 -1.019 -0.279
C 1.633 -0.154 -0.835
C 1.162 1.109 -0.688
C 1.708 2.428 -1.041
Cl 2.329 3.315 0.399
O -0.057 1.089 -0.079
H -2.894 -2.112 1.510
H -1.989 -2.457 0.038
H -1.166 -2.438 1.598
H -1.661 0.023 1.812
H -2.458 -0.001 0.258
H 0.663 -2.093 -0.221
H 2.572 -0.432 -1.281
H 2.543 2.320 -1.723
H 0.950 3.070 -1.480

Bonds of each atom but hydrogen, with their lengths:
C1: C2 1.521, H10 1.088, H11 1.089, H12 1.089
C2: C1 1.521, C3 1.485, H13 1.092, H14 1.092
C3: C2 1.485, C4 1.358, O9 1.363
C4: C3 1.358, C5 1.432, H15 1.076
C5: C4 1.432, C6 1.356, H16 1.076
C6: C5 1.356, C7 1.471, O9 1.363
C7: C6 1.471, Cl8 1.802, H17 1.084, H18 1.086
Cl8: C7 1.802
O9: C3 1.363, C6 1.363